Conformers, computed (isolated molecules, atoms numbered as in the SMILES, hydrogens last, machine-learned potential, ±0.4 kJ/mol):

N[C@@H]1NC[C@@]2([N+](=O)[O-])[C@H](CC[C@H]3CCCCC[C@H]32)N1

{"conformer": "1", "shape": "H20-N1-C2-N3 171°; C4-C5-N6-O7 170°", "delta_e_kj_per_mol": 0.00}
{"conformer": "2", "shape": "H20-N1-C2-N3 -54°; C4-C5-N6-O7 -94°", "delta_e_kj_per_mol": 2.42}
{"conformer": "3", "shape": "H20-N1-C2-N3 70°; C4-C5-N6-O7 -66°", "delta_e_kj_per_mol": 10.43}
{"conformer": "4", "shape": "H20-N1-C2-N3 -61°; C4-C5-N6-O7 -14°", "delta_e_kj_per_mol": 13.56}

N[C@@H]1NC[C@@H]2[C@H](N1)N[C@@H]1CC[C@](N)(O)[C@H](C=O)NC[C@@]21C(F)(F)F

{"conformer": "1", "shape": "H25-N1-C2-N3 39°; C11-C12-N13-H40 -45°; C11-C12-O14-H42 -87°; C12-C15-C16-O17 -122°; C19-C20-C21-F22 -60°; hydrogen bond O14-H···N18 2.05 Å; hydrogen bond N18-H···O17 2.06 Å", "delta_e_kj_per_mol": 0.00}
{"conformer": "2", "shape": "H25-N1-C2-N3 -55°; C11-C12-N13-H40 -65°; C11-C12-O14-H42 -47°; C12-C15-C16-O17 -132°; C19-C20-C21-F22 68°; N1 on C2 equatorial; C20 on C5 equatorial; N8 on C6 axial; hydrogen bond N18-H···O17 2.10 Å", "delta_e_kj_per_mol": 5.01}
{"conformer": "3", "shape": "H25-N1-C2-N3 -55°; C11-C12-N13-H40 -64°; C11-C12-O14-H42 -176°; C12-C15-C16-O17 -2°; C19-C20-C21-F22 -170°; N1 on C2 equatorial; C20 on C5 equatorial; N8 on C6 axial; hydrogen bond O14-H···O17 1.85 Å", "delta_e_kj_per_mol": 11.84}
{"conformer": "4", "shape": "H25-N1-C2-N3 176°; C11-C12-N13-H40 -64°; C11-C12-O14-H42 -47°; C12-C15-C16-O17 -132°; C19-C20-C21-F22 -52°; N1 on C2 equatorial; C20 on C5 equatorial; N8 on C6 axial; hydrogen bond N18-H···O17 2.10 Å", "delta_e_kj_per_mol": 17.21}

N[C@@H]1NC[C@@H]2CCCC[C@]23COCC[C@@H]3[C@@H]1C(F)(F)F

{"conformer": "1", "shape": "H21-N1-C2-N3 -54°; C15-C16-C17-F18 -61°; C4 on C5 equatorial; C11 on C10 axial; C15 on C10 equatorial; C9 on C10 equatorial; C5 on C10 axial; C16 on C15 equatorial", "delta_e_kj_per_mol": 0.00}
{"conformer": "2", "shape": "H21-N1-C2-N3 59°; C15-C16-C17-F18 67°; C4 on C5 equatorial; C11 on C10 axial; C15 on C10 equatorial; C9 on C10 equatorial; C5 on C10 axial; C16 on C15 equatorial", "delta_e_kj_per_mol": 6.06}
{"conformer": "3", "shape": "H21-N1-C2-N3 -168°; C15-C16-C17-F18 178°", "delta_e_kj_per_mol": 9.21}
{"conformer": "4", "shape": "H21-N1-C2-N3 -51°; C15-C16-C17-F18 161°", "delta_e_kj_per_mol": 13.85}
{"conformer": "5", "shape": "H21-N1-C2-N3 -175°; C15-C16-C17-F18 175°", "delta_e_kj_per_mol": 18.20}